Bonds broken and formed, computed (isolated molecules, 298.15 K, bond dissociation enthalpies in kcal/mol, machine-learned potential, ±0.5 kcal/mol)

C=CC(=C)C=CCF + BrBr -> FCC=CBr + C=CC(=C)Br: ΔH -1.3 kcal/mol
  broken: C-C in C=CC(=C)C=CCF 104.2, Br-Br in BrBr 46.0
  formed: C-Br in FCC=CBr 80.2, C-Br in C=CC(=C)Br 71.3